**Computed bond strengths (gas phase, 298.15 K, ±3 kJ/mol)**

C=C(c1cc(C=O)cc(NOC#N)c1)C(F)(F)F:

bond: radicals formed | bond dissociation enthalpy (kJ/mol)
N-O: C=C(c1cc([NH])cc(C=O)c1)C(F)(F)F + N#C[O] | 76.3
C-O: C=C(c1cc(C=O)cc(N[O])c1)C(F)(F)F + [C]#N | 295.4
N-H: C=C(c1cc(C=O)cc([N]OC#N)c1)C(F)(F)F + hydrogen atom, [H] | 329.9
C-N: C=C(c1c[c]cc(C=O)c1)C(F)(F)F + N#CO[NH] | 377.8
C-H: C=C(c1cc([C]=O)cc(NOC#N)c1)C(F)(F)F + hydrogen atom, [H] | 384.4
C-C: C=C(c1c[c]cc(NOC#N)c1)C(F)(F)F + formyl radical, [CH]=O | 413.4
C-C: C=[C]c1cc(C=O)cc(NOC#N)c1 + F[C](F)F | 416.9
C-H: [CH]=C(c1cc(C=O)cc(NOC#N)c1)C(F)(F)F + hydrogen atom, [H] | 475.3
C-H: C=C(c1[c]c(C=O)cc(NOC#N)c1)C(F)(F)F + hydrogen atom, [H] | 477.7
C-H: C=C(c1[c]c(NOC#N)cc(C=O)c1)C(F)(F)F + hydrogen atom, [H] | 477.9
C-H: C=C(c1cc(C=O)[c]c(NOC#N)c1)C(F)(F)F + hydrogen atom, [H] | 486.9
C-F: C=C([C](F)F)c1cc(C=O)cc(NOC#N)c1 + fluorine atom, [F] | 488.3
C-C: C=[C]C(F)(F)F + N#CONc1c[c]cc(C=O)c1 | 491.3

Oc1cc(-c2ccc(F)cc2)ccn1:

O-H: [O]c1cc(-c2ccc(F)cc2)ccn1 + hydrogen atom, [H] | 407.7
C-H: Oc1cc(-c2ccc(F)cc2)c[c]n1 + hydrogen atom, [H] | 454.7
C-H: Oc1cc(-c2[c]cc(F)cc2)ccn1 + hydrogen atom, [H] | 473.1
C-H: Oc1cc(-c2ccc(F)cc2)[c]cn1 + hydrogen atom, [H] | 479.2
C-H: Oc1[c]c(-c2ccc(F)cc2)ccn1 + hydrogen atom, [H] | 479.9
C-O: hydroxyl radical, [OH] + Fc1ccc(-c2c[c]ncc2)cc1 | 482.1
C-H: Oc1cc(-c2c[c]c(F)cc2)ccn1 + hydrogen atom, [H] | 482.4
C-C: Oc1c[c]ccn1 + Fc1cc[c]cc1 | 497.0
C-F: Oc1cc(-c2cc[c]cc2)ccn1 + fluorine atom, [F] | 529.8